Bond lengths and angles, calculated (gas phase, atoms numbered as in the SMILES, hydrogens last):

**CN(C)[C@@H]1OO[C@@H]2CCCCC[C@H]12**

bond	length (Å)
C1-N2	1.458
N2-C3	1.457
N2-C4	1.432
C4-O5	1.439
O5-O6	1.459
O6-C7	1.426
C7-C8	1.516
C8-C9	1.536
C9-C10	1.528
C10-C11	1.528
C11-C12	1.536
C12-C13	1.522
C13-C4	1.542
C13-C7	1.548
C1-H14	1.095
C1-H15	1.084
C1-H16	1.089
C3-H17	1.097
C3-H18	1.089
C3-H19	1.089
C4-H20	1.090
C7-H21	1.095
C8-H22	1.089
C8-H23	1.090
C9-H24	1.092
C9-H25	1.091
C10-H26	1.092
C10-H27	1.093
C11-H28	1.092
C11-H29	1.092
C12-H30	1.087
C12-H31	1.090
C13-H32	1.092

angle	value (degrees)
C1-N2-C3	109.2
C1-N2-C4	115.6
C3-N2-C4	111.2
N2-C4-O5	115.2
N2-C4-C13	117.1
O5-C4-C13	103.2
C4-O5-O6	102.9
O5-O6-C7	103.4
O6-C7-C8	106.6
O6-C7-C13	104.8
C8-C7-C13	116.1
C7-C8-C9	112.9
C8-C9-C10	115.0
C9-C10-C11	116.2

**CN(C)[C@@H]1OO[C@H]2CCCCC[C@@H]21**

bond	length (Å)
C1-N2	1.456
N2-C3	1.457
N2-C4	1.429
C4-O5	1.434
O5-O6	1.471
O6-C7	1.434
C7-C8	1.516
C8-C9	1.529
C9-C10	1.533
C10-C11	1.535
C11-C12	1.534
C12-C13	1.520
C13-C4	1.525
C13-C7	1.530
C1-H14	1.089
C1-H15	1.096
C1-H16	1.089
C3-H17	1.095
C3-H18	1.089
C3-H19	1.087
C4-H20	1.091
C7-H21	1.095
C8-H22	1.091
C8-H23	1.093
C9-H24	1.091
C9-H25	1.094
C10-H26	1.094
C10-H27	1.091
C11-H28	1.093
C11-H29	1.091
C12-H30	1.089
C12-H31	1.092
C13-H32	1.092

angle	value (degrees)
C1-N2-C3	110.0
C1-N2-C4	111.4
C3-N2-C4	116.0
N2-C4-O5	116.2
N2-C4-C13	117.1
O5-C4-C13	101.7
C4-O5-O6	104.6
O5-O6-C7	106.7
O6-C7-C8	111.7
O6-C7-C13	105.8
C8-C7-C13	112.4
C7-C8-C9	112.4
C8-C9-C10	116.8
C9-C10-C11	114.3

**CN(C)[C@@H]1OO[C@H]2CCCCC[C@H]21**

bond	length (Å)
C1-N2	1.457
N2-C3	1.457
N2-C4	1.423
C4-O5	1.445
O5-O6	1.448
O6-C7	1.431
C7-C8	1.513
C8-C9	1.530
C9-C10	1.526
C10-C11	1.525
C11-C12	1.527
C12-C13	1.523
C13-C4	1.536
C13-C7	1.535
C1-H14	1.095
C1-H15	1.087
C1-H16	1.089
C3-H17	1.088
C3-H18	1.089
C3-H19	1.096
C4-H20	1.093
C7-H21	1.095
C8-H22	1.092
C8-H23	1.090
C9-H24	1.095
C9-H25	1.091
C10-H26	1.092
C10-H27	1.094
C11-H28	1.095
C11-H29	1.092
C12-H30	1.093
C12-H31	1.094
C13-H32	1.090

angle	value (degrees)
C1-N2-C3	110.6
C1-N2-C4	115.2
C3-N2-C4	112.7
N2-C4-O5	110.7
N2-C4-C13	116.1
O5-C4-C13	104.9
C4-O5-O6	102.0
O5-O6-C7	102.4
O6-C7-C8	106.6
O6-C7-C13	104.3
C8-C7-C13	118.5
C7-C8-C9	113.1
C8-C9-C10	113.8
C9-C10-C11	115.8

**CN(C)[C@@H]1S[C@@]1(F)C(C)(C)C**

bond	length (Å)
C1-N2	1.457
N2-C3	1.457
N2-C4	1.393
C4-S5	1.934
S5-C6	1.805
C6-F7	1.376
C6-C8	1.527
C8-C9	1.527
C8-C10	1.526
C8-C11	1.531
C6-C4	1.470
C1-H12	1.098
C1-H13	1.087
C1-H14	1.088
C3-H15	1.087
C3-H16	1.082
C3-H17	1.096
C4-H18	1.081
C9-H19	1.090
C9-H20	1.088
C9-H21	1.090
C10-H22	1.088
C10-H23	1.090
C10-H24	1.090
C11-H25	1.088
C11-H26	1.091
C11-H27	1.090

angle	value (degrees)
C1-N2-C3	110.7
C1-N2-C4	110.9
C3-N2-C4	118.6
N2-C4-S5	122.5
N2-C4-C6	127.5
S5-C4-C6	62.3
C4-S5-C6	46.1
S5-C6-F7	114.4
S5-C6-C8	120.2
S5-C6-C4	71.6
F7-C6-C8	108.7
F7-C6-C4	115.8
C8-C6-C4	122.3
C6-C8-C9	108.1

**CN(C)[C@@H]1SC[C@@H]2CCCC[C@@H](O)C[C@@H]2S1**

bond	length (Å)
C1-N2	1.454
N2-C3	1.454
N2-C4	1.435
C4-S5	1.855
S5-C6	1.806
C6-C7	1.535
C7-C8	1.531
C8-C9	1.544
C9-C10	1.531
C10-C11	1.527
C11-C12	1.518
C12-O13	1.427
C12-C14	1.543
C14-C15	1.526
C15-S16	1.823
S16-C4	1.822
C15-C7	1.535
C1-H17	1.088
C1-H18	1.098
C1-H19	1.087
C3-H20	1.089
C3-H21	1.088
C3-H22	1.098
C4-H23	1.089
C6-H24	1.090
C6-H25	1.090
C7-H26	1.096
C8-H27	1.094
C8-H28	1.093
C9-H29	1.092
C9-H30	1.091
C10-H31	1.094
C10-H32	1.091
C11-H33	1.093
C11-H34	1.090
C12-H35	1.095
O13-H36	0.961
C14-H37	1.091
C14-H38	1.091
C15-H39	1.090

angle	value (degrees)
C1-N2-C3	110.8
C1-N2-C4	115.0
C3-N2-C4	111.7
N2-C4-S5	116.7
N2-C4-S16	107.8
S5-C4-S16	112.3
C4-S5-C6	100.1
S5-C6-C7	114.5
C6-C7-C8	107.5
C6-C7-C15	110.4
C8-C7-C15	116.0
C7-C8-C9	117.3
C8-C9-C10	115.2
C9-C10-C11	116.8

**CN(C)[C@@H]1SC[C@@H]2CCCC[C@H](O)C[C@@H]2S1**

bond	length (Å)
C1-N2	1.454
N2-C3	1.454
N2-C4	1.436
C4-S5	1.853
S5-C6	1.803
C6-C7	1.534
C7-C8	1.538
C8-C9	1.530
C9-C10	1.528
C10-C11	1.533
C11-C12	1.520
C12-O13	1.428
C12-C14	1.524
C14-C15	1.526
C15-S16	1.825
S16-C4	1.821
C15-C7	1.543
C1-H17	1.089
C1-H18	1.098
C1-H19	1.088
C3-H20	1.088
C3-H21	1.087
C3-H22	1.098
C4-H23	1.089
C6-H24	1.090
C6-H25	1.089
C7-H26	1.093
C8-H27	1.093
C8-H28	1.093
C9-H29	1.095
C9-H30	1.093
C10-H31	1.092
C10-H32	1.091
C11-H33	1.090
C11-H34	1.090
C12-H35	1.097
O13-H36	0.960
C14-H37	1.090
C14-H38	1.094
C15-H39	1.092

angle	value (degrees)
C1-N2-C3	110.7
C1-N2-C4	111.5
C3-N2-C4	114.9
N2-C4-S5	116.7
N2-C4-S16	108.0
S5-C4-S16	112.3
C4-S5-C6	99.3
S5-C6-C7	114.0
C6-C7-C8	108.3
C6-C7-C15	110.8
C8-C7-C15	115.1
C7-C8-C9	116.0
C8-C9-C10	118.5
C9-C10-C11	115.2